## Computed electron affinities of radicals (isolated molecules, 298.15 K, ±2 kJ/mol)

radical            anion               electron affinity (kJ/mol)
CCCOC(=O)[C](N)O   CCCOC(=O)[C-](N)O   76.3
CCCOC(=O)C([NH])O  CCCOC(=O)C([NH-])O  169.8
CCCOC(=O)C(N)[O]   CCCOC(=O)C(N)[O-]   248.5